## Geometry and vibrations, calculated (isolated molecules, Å, at the energy minimum)

### O=C(O)[C@H](N[C@H]1CO1)c1ccncc1, C9H10N2O3

Harmonic vibrations (cm^-1): 27, 40, 51, 72, 89, 140, 196, 235, 326, 330, 384, 396, 487, 499, 545, 591, 620, 644, 676, 723, 760, 768, 785, 826, 869, 886, 891, 958, 982, 992, 1005, 1009, 1089, 1100, 1102, 1142, 1157, 1171, 1188, 1225, 1230, 1241, 1260, 1302, 1320, 1329, 1376, 1386, 1423, 1446, 1514, 1531, 1553, 1617, 1646, 1817, 2985, 3108, 3160, 3174, 3176, 3195, 3202, 3205, 3547, 3774
Zero-point energy: 117.9 kcal/mol
Entropy at 298.15 K (vibrations below 60 cm^-1 counted as 60): 470.1 J/(mol K)
Rotational constants (GHz): 0.908, 0.520, 0.396

24
O=C(O)[C@H](N[C@H]1CO1)c1ccncc1 C9H10N2O3
O 2.235 -0.251 2.146
C 1.472 -0.875 1.459
O 1.136 -2.152 1.693
C 0.811 -0.343 0.201
N 1.118 1.071 0.091
C 0.980 1.566 -1.220
C 1.919 2.530 -1.766
O 1.948 1.166 -2.213
C -0.682 -0.589 0.218
C -1.254 -1.608 -0.530
C -2.629 -1.801 -0.461
N -3.445 -1.060 0.292
C -2.881 -0.080 1.005
C -1.521 0.198 1.000
H 1.616 -2.424 2.486
H 1.245 -0.924 -0.624
H 2.028 1.260 0.488
H -0.037 1.542 -1.592
H 2.767 2.828 -1.161
H 1.591 3.251 -2.504
H -0.645 -2.245 -1.158
H -3.098 -2.586 -1.039
H -3.554 0.512 1.610
H -1.119 1.015 1.582

### COCOC(=O)CCl, C4H7ClO3

Harmonic vibrations (cm^-1): 42, 58, 94, 127, 185, 207, 293, 358, 417, 547, 606, 678, 824, 899, 947, 964, 981, 1132, 1166, 1186, 1204, 1236, 1258, 1343, 1351, 1444, 1463, 1483, 1500, 1514, 1520, 1826, 3030, 3074, 3097, 3101, 3155, 3157, 3172
Zero-point energy: 72.4 kcal/mol
Entropy at 298.15 K (vibrations below 60 cm^-1 counted as 60): 400.1 J/(mol K)
Rotational constants (GHz): 4.539, 0.757, 0.715

15
COCOC(=O)CCl C4H7ClO3
C 0.133 2.193 -0.254
O -0.642 1.783 0.864
C -1.274 0.576 0.694
O -0.355 -0.529 0.820
C 0.080 -1.099 -0.321
O -0.228 -0.766 -1.429
C 1.022 -2.223 0.051
Cl 1.630 -3.082 -1.361
H 0.434 3.217 -0.062
H 1.022 1.570 -0.367
H -0.453 2.141 -1.173
H -1.968 0.456 1.518
H -1.764 0.498 -0.276
H 1.863 -1.810 0.602
H 0.500 -2.925 0.694

### O=CCS(=O)(=O)c1cnccc1B(O)O, C7H8BNO5S

Harmonic vibrations (cm^-1): 34, 41, 60, 77, 112, 134, 197, 211, 220, 272, 281, 312, 351, 383, 424, 437, 474, 510, 544, 567, 578, 588, 674, 698, 742, 768, 791, 812, 856, 876, 974, 993, 1018, 1032, 1044, 1058, 1091, 1130, 1158, 1173, 1185, 1209, 1242, 1250, 1301, 1361, 1374, 1414, 1430, 1434, 1462, 1508, 1571, 1626, 1777, 2994, 3062, 3150, 3182, 3207, 3217, 3650, 3854
Zero-point energy: 101.7 kcal/mol
Entropy at 298.15 K (vibrations below 60 cm^-1 counted as 60): 496.2 J/(mol K)
Rotational constants (GHz): 0.637, 0.525, 0.428

23
O=CCS(=O)(=O)c1cnccc1B(O)O C7H8BNO5S
O -2.192 -0.997 -1.965
C -2.595 -0.583 -0.909
C -2.014 -1.043 0.411
S -1.277 0.315 1.295
O -0.713 -0.217 2.509
O -2.263 1.347 1.381
C 0.024 0.863 0.234
C -0.160 2.123 -0.333
N 0.721 2.688 -1.160
C 1.807 1.974 -1.452
C 2.059 0.704 -0.943
C 1.167 0.098 -0.058
B 1.583 -1.346 0.471
O 2.495 -1.988 -0.309
O 1.136 -1.953 1.589
H -3.403 0.160 -0.842
H -2.803 -1.384 1.085
H -1.272 -1.824 0.263
H -1.048 2.692 -0.099
H 2.511 2.438 -2.130
H 2.956 0.178 -1.234
H 2.741 -2.835 0.070
H 0.539 -1.412 2.127

### CC[C@H]1C[C@H](F)CCC1=O, C8H13FO

Harmonic vibrations (cm^-1): 80, 89, 132, 173, 193, 227, 296, 321, 372, 424, 435, 488, 567, 646, 713, 754, 794, 843, 858, 906, 959, 968, 996, 1042, 1050, 1074, 1116, 1144, 1153, 1161, 1184, 1233, 1256, 1295, 1304, 1341, 1360, 1380, 1386, 1391, 1396, 1415, 1419, 1478, 1482, 1488, 1494, 1506, 1519, 1772, 3022, 3035, 3038, 3040, 3047, 3057, 3074, 3082, 3094, 3105, 3112, 3131, 3133
Zero-point energy: 125.9 kcal/mol
Entropy at 298.15 K (vibrations below 60 cm^-1 counted as 60): 405.7 J/(mol K)
Rotational constants (GHz): 2.096, 0.999, 0.793

23
CC[C@H]1C[C@H](F)CCC1=O C8H13FO
C 0.476 2.767 -1.110
C -0.516 1.919 -0.326
C 0.052 0.569 0.082
C -0.802 -0.118 1.160
C -0.260 -1.474 1.557
F 0.988 -1.286 2.163
C -0.075 -2.396 0.371
C 0.777 -1.738 -0.719
C 0.190 -0.395 -1.084
O -0.196 -0.139 -2.204
H 0.039 3.725 -1.385
H 0.781 2.262 -2.024
H 1.367 2.966 -0.513
H -0.818 2.452 0.578
H -1.416 1.756 -0.921
H 1.054 0.701 0.502
H -0.856 0.522 2.041
H -1.823 -0.249 0.789
H -0.898 -1.937 2.310
H 0.382 -3.327 0.703
H -1.063 -2.639 -0.028
H 1.786 -1.583 -0.332
H 0.831 -2.356 -1.611

### CC[C@H]1C[C@@H](F)CCC1=O, C8H13FO

Harmonic vibrations (cm^-1): 76, 94, 134, 180, 207, 236, 296, 308, 361, 395, 444, 492, 509, 577, 708, 734, 794, 848, 887, 920, 971, 997, 1030, 1046, 1064, 1082, 1125, 1138, 1155, 1160, 1193, 1248, 1265, 1283, 1301, 1327, 1341, 1354, 1379, 1403, 1410, 1413, 1418, 1481, 1486, 1497, 1506, 1515, 1519, 1775, 2993, 3031, 3035, 3038, 3038, 3042, 3053, 3084, 3099, 3110, 3112, 3129, 3134
Zero-point energy: 125.8 kcal/mol
Entropy at 298.15 K (vibrations below 60 cm^-1 counted as 60): 406.7 J/(mol K)
Rotational constants (GHz): 2.234, 0.895, 0.696

23
CC[C@H]1C[C@@H](F)CCC1=O C8H13FO
C 0.707 -0.363 -2.922
C 0.458 -1.110 -1.620
C -0.119 -0.223 -0.527
C -0.704 -1.033 0.640
C -1.278 -0.126 1.707
F -1.776 -0.907 2.746
C -0.238 0.822 2.261
C 0.366 1.660 1.130
C 0.899 0.753 0.043
O 2.060 0.772 -0.302
H -0.223 0.050 -3.314
H 1.410 0.454 -2.772
H 1.121 -1.027 -3.679
H 1.390 -1.546 -1.258
H -0.236 -1.934 -1.795
H -0.931 0.386 -0.947
H 0.077 -1.652 1.089
H -1.482 -1.702 0.270
H -2.126 0.436 1.306
H -0.685 1.464 3.019
H 0.544 0.232 2.744
H -0.409 2.299 0.696
H 1.174 2.294 1.488

### C=CCOC(=O)CCl, C5H7ClO2

Harmonic vibrations (cm^-1): 33, 67, 75, 116, 186, 306, 314, 360, 480, 575, 651, 706, 830, 883, 948, 950, 957, 991, 1024, 1034, 1194, 1198, 1211, 1308, 1316, 1347, 1398, 1464, 1466, 1495, 1697, 1822, 3081, 3097, 3146, 3148, 3158, 3183, 3242
Zero-point energy: 72.1 kcal/mol
Entropy at 298.15 K (vibrations below 60 cm^-1 counted as 60): 397.0 J/(mol K)
Rotational constants (GHz): 5.853, 0.672, 0.655

15
C=CCOC(=O)CCl C5H7ClO2
C 2.827 0.234 -0.468
C 1.543 0.585 -0.433
C 0.473 -0.218 -1.091
O -0.474 -0.727 -0.121
C -1.400 0.154 0.287
O -1.493 1.284 -0.100
C -2.276 -0.522 1.320
Cl -3.684 0.447 1.742
H 3.148 -0.669 -0.970
H 3.590 0.843 -0.006
H 1.229 1.491 0.067
H -0.075 0.375 -1.820
H 0.883 -1.105 -1.564
H -2.607 -1.483 0.941
H -1.685 -0.688 2.217